Conformers, computed (gas phase, atoms numbered as in the SMILES, hydrogens last, ±0.4 kJ/mol)

C=C[C@@H](S/C=C\S)c1ccc(Cl)cc1

| conformer | shape | energy above the lowest (kJ/mol) |
| --- | --- | --- |
| 1 | C1-C2-C3-S4 112°; C2-C3-S4-C5 -62°; C3-S4-C5-C6 -141°; C5-C6-S7-H21 6°; C2-C3-C8-C9 116° | 0.00 |
| 2 | C1-C2-C3-S4 108°; C2-C3-S4-C5 174°; C3-S4-C5-C6 127°; C5-C6-S7-H21 -3°; C2-C3-C8-C9 -61° | 1.95 |
| 3 | C1-C2-C3-S4 -126°; C2-C3-S4-C5 -171°; C3-S4-C5-C6 179°; C5-C6-S7-H21 1°; C2-C3-C8-C9 -73° | 3.59 |
| 4 | C1-C2-C3-S4 117°; C2-C3-S4-C5 63°; C3-S4-C5-C6 101°; C5-C6-S7-H21 -1°; C2-C3-C8-C9 -33° | 3.98 |
| 5 | C1-C2-C3-S4 -1°; C2-C3-S4-C5 73°; C3-S4-C5-C6 169°; C5-C6-S7-H21 -12°; C2-C3-C8-C9 -24° | 6.11 |

C=C[C@@H](S/C=C\SC)S(C)(=O)=O

| conformer | shape | energy above the lowest (kJ/mol) |
| --- | --- | --- |
| 1 | C1-C2-C3-S4 122°; C2-C3-S4-C5 68°; C3-S4-C5-C6 139°; C5-C6-S7-C8 -166°; C2-C3-S9-C10 -168° | 0.00 |
| 2 | C1-C2-C3-S4 136°; C2-C3-S4-C5 -160°; C3-S4-C5-C6 75°; C5-C6-S7-C8 -177°; C2-C3-S9-C10 -55° | 0.60 |
| 3 | C1-C2-C3-S4 122°; C2-C3-S4-C5 -179°; C3-S4-C5-C6 -139°; C5-C6-S7-C8 163°; C2-C3-S9-C10 -77° | 1.98 |
| 4 | C1-C2-C3-S4 117°; C2-C3-S4-C5 -81°; C3-S4-C5-C6 -76°; C5-C6-S7-C8 178°; C2-C3-S9-C10 174° | 2.34 |

C=C[C@@H](S/C=C/SC)c1ccc(C)cc1

| conformer | shape | energy above the lowest (kJ/mol) |
| --- | --- | --- |
| 1 | C1-C2-C3-S4 110°; C2-C3-S4-C5 173°; C3-S4-C5-C6 141°; C5-C6-S7-C8 146°; C2-C3-C9-C10 -61° | 0.00 |
| 2 | C1-C2-C3-S4 113°; C2-C3-S4-C5 -60°; C3-S4-C5-C6 144°; C5-C6-S7-C8 144°; C2-C3-C9-C10 -56° | 0.43 |
| 3 | C1-C2-C3-S4 111°; C2-C3-S4-C5 -61°; C3-S4-C5-C6 -126°; C5-C6-S7-C8 154°; C2-C3-C9-C10 -59° | 1.70 |
| 4 | C1-C2-C3-S4 121°; C2-C3-S4-C5 74°; C3-S4-C5-C6 -135°; C5-C6-S7-C8 -149°; C2-C3-C9-C10 -9° | 2.28 |
| 5 | C1-C2-C3-S4 118°; C2-C3-S4-C5 70°; C3-S4-C5-C6 84°; C5-C6-S7-C8 173°; C2-C3-C9-C10 160° | 2.78 |

C=C[C@@H](S/C=C\SC)c1ccc(C)cc1

| conformer | shape | energy above the lowest (kJ/mol) |
| --- | --- | --- |
| 1 | C1-C2-C3-S4 114°; C2-C3-S4-C5 -61°; C3-S4-C5-C6 -154°; C5-C6-S7-C8 164°; C2-C3-C9-C10 -64° | 0.00 |
| 2 | C1-C2-C3-S4 -126°; C2-C3-S4-C5 -173°; C3-S4-C5-C6 152°; C5-C6-S7-C8 -164°; C2-C3-C9-C10 105° | 1.23 |
| 3 | C1-C2-C3-S4 115°; C2-C3-S4-C5 -61°; C3-S4-C5-C6 159°; C5-C6-S7-C8 -155°; C2-C3-C9-C10 -60° | 1.60 |
| 4 | C1-C2-C3-S4 109°; C2-C3-S4-C5 173°; C3-S4-C5-C6 -159°; C5-C6-S7-C8 160°; C2-C3-C9-C10 -69° | 2.76 |
| 5 | C1-C2-C3-S4 112°; C2-C3-S4-C5 -67°; C3-S4-C5-C6 -76°; C5-C6-S7-C8 178°; C2-C3-C9-C10 -31° | 3.33 |